## Conformers (computed, gas phase, atoms numbered as in the SMILES, hydrogens last, ±0.1 kcal/mol)

### CCOc1cncnc1/C=C(\C)N(CCO)c1nnn(/C=N\O)n1

| conformer | shape | relative energy (kcal/mol) |
| --- | --- | --- |
| 1 | C1-C2-O3-C4 177°; C2-O3-C4-C5 102°; N8-C9-C10-C11 -21°; C10-C11-N13-C14 -133°; C11-N13-C14-C15 -130°; hydrogen bond O23-H···N24 1.83 Å | 0.00 |
| 2 | C1-C2-O3-C4 179°; C2-O3-C4-C5 -1°; N8-C9-C10-C11 -18°; C10-C11-N13-C14 -152°; C11-N13-C14-C15 -109°; hydrogen bond O23-H···N19 1.83 Å | 0.25 |
| 3 | C1-C2-O3-C4 -180°; C2-O3-C4-C5 2°; N8-C9-C10-C11 -129°; C10-C11-N13-C14 -40°; C11-N13-C14-C15 112°; hydrogen bond O23-H···N24 1.82 Å | 0.62 |
| 4 | C1-C2-O3-C4 -177°; C2-O3-C4-C5 -4°; N8-C9-C10-C11 20°; C10-C11-N13-C14 134°; C11-N13-C14-C15 123°; hydrogen bond O23-H···N24 1.82 Å | 0.93 |
| 5 | C1-C2-O3-C4 79°; C2-O3-C4-C5 4°; N8-C9-C10-C11 -130°; C10-C11-N13-C14 -43°; C11-N13-C14-C15 -113°; hydrogen bond O23-H···N24 1.82 Å | 3.13 |

### CCOc1cncnc1C=O

| conformer | shape | relative energy (kcal/mol) |
| --- | --- | --- |
| 1 | C1-C2-O3-C4 -180°; C2-O3-C4-C5 0°; N8-C9-C10-O11 -180° | 0.00 |
| 2 | C1-C2-O3-C4 167°; C2-O3-C4-C5 108°; N8-C9-C10-O11 -175° | 1.10 |
| 3 | C1-C2-O3-C4 -79°; C2-O3-C4-C5 -2°; N8-C9-C10-O11 178° | 1.23 |
| 4 | C1-C2-O3-C4 -144°; C2-O3-C4-C5 141°; N8-C9-C10-O11 159° | 1.63 |